**Bond dissociation enthalpy by substituent (computed, isolated molecules, 298.15 K, ±0.5 kcal/mol)**

| substituent | molecule | product | bond dissociation enthalpy (kcal/mol) |
| --- | --- | --- | --- |
| acetamido | CC(=O)NCC(N)CC1CC1 | CC(=O)N[CH]C(N)CC1CC1 + [H] | 92.7 |
| isopropyl | CC(C)CC(N)CC1CC1 | CC(C)[CH]C(N)CC1CC1 + [H] | 100.8 |
| bromo | NC(CBr)CC1CC1 | NC([CH]Br)CC1CC1 + [H] | 99.3 |
| phenyl | NC(Cc1ccccc1)CC1CC1 | NC([CH]c1ccccc1)CC1CC1 + [H] | 89.2 |
| acetoxy | CC(=O)OCC(N)CC1CC1 | CC(=O)O[CH]C(N)CC1CC1 + [H] | 98.8 |
| fluoro | NC(CF)CC1CC1 | NC([CH]F)CC1CC1 + [H] | 101.0 |
| H | CC(N)CC1CC1 | [CH2]C(N)CC1CC1 + [H] | 102.5 |
| amino | NCC(N)CC1CC1 | N[CH]C(N)CC1CC1 + [H] | 92.0 |
| carboxy | NC(CC(=O)O)CC1CC1 | NC([CH]C(=O)O)CC1CC1 + [H] | 96.1 |
| nitro | NC(CC1CC1)C[N+](=O)[O-] | NC([CH][N+](=O)[O-])CC1CC1 + [H] | 97.3 |
| methyl | CCC(N)CC1CC1 | C[CH]C(N)CC1CC1 + [H] | 98.6 |
| cyano | N#CCC(N)CC1CC1 | N#C[CH]C(N)CC1CC1 + [H] | 94.2 |
| ethynyl | C#CCC(N)CC1CC1 | C#C[CH]C(N)CC1CC1 + [H] | 90.3 |
| ethyl | CCCC(N)CC1CC1 | CC[CH]C(N)CC1CC1 + [H] | 100.4 |
| hydroxymethyl | NC(CCO)CC1CC1 | NC([CH]CO)CC1CC1 + [H] | 100.6 |
| dimethylamino | CN(C)CC(N)CC1CC1 | CN(C)[CH]C(N)CC1CC1 + [H] | 93.0 |
| vinyl | C=CCC(N)CC1CC1 | C=C[CH]C(N)CC1CC1 + [H] | 86.5 |
| trifluoromethyl | NC(CC1CC1)CC(F)(F)F | NC([CH]C(F)(F)F)CC1CC1 + [H] | 102.4 |
| aminomethyl | NCCC(N)CC1CC1 | NC[CH]C(N)CC1CC1 + [H] | 99.4 |
| methylsulfonyl | CS(=O)(=O)CC(N)CC1CC1 | CS(=O)(=O)[CH]C(N)CC1CC1 + [H] | 99.9 |
| benzyl | NC(CCc1ccccc1)CC1CC1 | NC([CH]Cc1ccccc1)CC1CC1 + [H] | 99.7 |
| mercapto | NC(CS)CC1CC1 | NC([CH]S)CC1CC1 + [H] | 93.7 |
| methoxy | COCC(N)CC1CC1 | CO[CH]C(N)CC1CC1 + [H] | 96.2 |
| hydroxy | NC(CO)CC1CC1 | NC([CH]O)CC1CC1 + [H] | 93.8 |
| acetyl | CC(=O)CC(N)CC1CC1 | CC(=O)[CH]C(N)CC1CC1 + [H] | 93.9 |
| methoxycarbonyl | COC(=O)CC(N)CC1CC1 | COC(=O)[CH]C(N)CC1CC1 + [H] | 95.3 |
| tert-butyl | CC(C)(C)CC(N)CC1CC1 | CC(C)(C)[CH]C(N)CC1CC1 + [H] | 97.5 |
| methylthio | CSCC(N)CC1CC1 | CS[CH]C(N)CC1CC1 + [H] | 94.0 |
| chloro | NC(CCl)CC1CC1 | NC([CH]Cl)CC1CC1 + [H] | 98.7 |
| formyl | NC(CC=O)CC1CC1 | NC([CH]C=O)CC1CC1 + [H] | 91.6 |
| cyclopropyl | NC(CC1CC1)CC1CC1 | NC([CH]C1CC1)CC1CC1 + [H] | 98.7 |
| carbamoyl | NC(=O)CC(N)CC1CC1 | NC(=O)[CH]C(N)CC1CC1 + [H] | 96.4 |

| substituent | molecule | product | bond dissociation enthalpy (kcal/mol) |
| --- | --- | --- | --- |
| acetamido | COC(O)(O)CNC(C)=O | CO[C](O)O + [CH2]NC(C)=O | 88.5 |
| propynyl | CC#CCC(O)(O)OC | [CH2]C#CC + CO[C](O)O | 79.0 |
| ethynyl | C#CCC(O)(O)OC | C#C[CH2] + CO[C](O)O | 79.1 |
| formyl | COC(O)(O)CC=O | CO[C](O)O + [CH2]C=O | 84.8 |
| 4-cyanophenyl | COC(O)(O)Cc1ccc(C#N)cc1 | CO[C](O)O + [CH2]c1ccc(C#N)cc1 | 78.0 |
| H | COC(C)(O)O | CO[C](O)O + [CH3] | 90.5 |